Proton affinities, calculated (gas phase, 298.15 K, from a machine-learned potential, ±0.5 kcal/mol)

C=CCC=CC(C=O)c1ccc(C)cc1:

ion formed,atom,proton affinity (kcal/mol)
C=CCC=CC(C=[OH+])c1ccc(C)cc1,O,202.1

C=CCC=CCC=O:

ion formed,atom,proton affinity (kcal/mol)
C=CCC=CCC=[OH+],O,195.0

CC#CC(C=O)C=CB(O)O:

ion formed,atom,proton affinity (kcal/mol)
CC#CC(C=[OH+])C=CB(O)O,O,195.7

CC#CC(C=O)C=CC#N:

ion formed,atom,proton affinity (kcal/mol)
CC#CC(C=O)C=CC#[NH+],N,194.0
CC#CC(C=[OH+])C=CC#N,O,187.4

CC#CC(C=O)C=CCCl:

ion formed,atom,proton affinity (kcal/mol)
CC#CC(C=[OH+])C=CCCl,O,194.0

CC#CC(C=O)C=CNC(C)=O:

ion formed,atom,proton affinity (kcal/mol)
CC#CC(C=O)C=CNC(C)=[OH+],O,216.6